# Enthalpies of isomers of C10H12ClF5N2O3, computed (isolated molecules, 298.15 K, ±0.3 kcal/mol)

isomer,relative enthalpy (kcal/mol)
NC(=O)[C@@H]1C[C@@](C(F)(F)F)(C(F)(F)Cl)C[C@H]1OC/C=N\O,0.4
NC(=O)[C@@H]1C[C@](C(F)(F)F)(C(F)(F)Cl)C[C@@H]1OC/C=N/O,1.4
NC(=O)[C@@H]1C[C@@](C(F)(F)F)(C(F)(F)Cl)C[C@@H]1OC/C=N\O,2.9
NC(=O)[C@@H]1C[C@@](C(F)(F)F)(C(F)(F)Cl)C[C@H]1OC/C=N/O,0.0